# Calculated isomers (gas phase, 298.15 K)

## C12H12O4 (±1.1 kJ/mol)

isomer	relative enthalpy (kJ/mol)
O=C1O[C@H](C(=O)O)C[C@@H]1Cc1ccccc1	1
O=C1O[C@H](C(=O)O)C[C@H]1Cc1ccccc1	0

## C5H7BrO2 (±0.8 kJ/mol)

isomer	relative enthalpy (kJ/mol)
C/C(=C/Br)CC(=O)O	0
C/C(=C\Br)CC(=O)O	2

## C7H13NOS (±0.8 kJ/mol)

isomer	relative enthalpy (kJ/mol)
CC(=O)C/C=C/N(C)CS	0
CC(=O)C/C=C\N(C)CS	14

## C9H10O3 (±0.9 kJ/mol)

isomer	relative enthalpy (kJ/mol)
CC(=O)/C=C/[C@H](O)c1ccco1	0
CC(=O)/C=C\[C@H](O)c1ccco1	2

## C6H10F3P (±1.9 kJ/mol)

isomer	relative enthalpy (kJ/mol)
FC(F)(F)[P@H]CC1CCC1	67
CP(C)[C@H]1C[C@@H]1C(F)(F)F	0
FC(F)(F)C[P@H]C1CCC1	36

## C10H21N3O3 (±1.1 kJ/mol)

isomer	relative enthalpy (kJ/mol)
N[C@H]1COC[C@@]2(N)CC(CO)(CO)CN[C@H]12	24
N[C@H]1COC[C@@]2(N)CC(CO)(CO)CN[C@@H]12	26
N[C@H]1COC[C@]2(N)CC(CO)(CO)CN[C@@H]12	0
N[C@H]1COC[C@]2(N)CC(CO)(CO)CN[C@H]12	7